## Bond dissociation enthalpies, calculated (gas phase, 298.15 K, machine-learned potential, ±0.02 eV)

### O=S(=O)(c1ncccn1)c1cc(B(O)O)co1

bond,radicals formed,bond dissociation enthalpy (eV)
B-O,O=S(=O)(c1ncccn1)c1cc([B]O)co1 + hydroxyl radical ([OH]),6.473
C-B,O=S(=O)(c1ncccn1)c1c[c]co1 + O[B]O,5.536
C-H,O=S(=O)(c1ncccn1)c1[c]c(B(O)O)co1 + hydrogen atom ([H]),5.221
C-H,O=S(=O)(c1ncccn1)c1cc(B(O)O)[c]o1 + hydrogen atom ([H]),5.212
O-H,[O]B(O)c1coc(S(=O)(=O)c2ncccn2)c1 + hydrogen atom ([H]),5.043
C-H,O=S(=O)(c1nc[c]cn1)c1cc(B(O)O)co1 + hydrogen atom ([H]),4.987
C-H,O=S(=O)(c1n[c]ccn1)c1cc(B(O)O)co1 + hydrogen atom ([H]),4.680
C-S,O=[S](=O)c1ncccn1 + OB(O)c1c[c]oc1,3.782
C-S,O=[S](=O)c1cc(B(O)O)co1 + [c]1ncccn1,3.189

### COc1ccc(Cc2ccccc2)nn1

bond,radicals formed,bond dissociation enthalpy (eV)
C-H,COc1ccc(Cc2cc[c]cc2)nn1 + hydrogen atom ([H]),4.897
C-H,COc1[c]cc(Cc2ccccc2)nn1 + hydrogen atom ([H]),4.885
C-H,COc1ccc(Cc2c[c]ccc2)nn1 + hydrogen atom ([H]),4.882
C-H,COc1ccc(Cc2[c]cccc2)nn1 + hydrogen atom ([H]),4.878
C-H,COc1c[c]c(Cc2ccccc2)nn1 + hydrogen atom ([H]),4.840
C-O,methoxy radical (C[O]) + [c]1ccc(Cc2ccccc2)nn1,4.558
C-H,[CH2]Oc1ccc(Cc2ccccc2)nn1 + hydrogen atom ([H]),4.293
C-C,[CH2]c1ccc(OC)nn1 + phenyl radical ([c]1ccccc1),4.021
C-C,COc1cc[c]nn1 + benzyl radical ([CH2]c1ccccc1),3.892
C-H,COc1ccc([CH]c2ccccc2)nn1 + hydrogen atom ([H]),3.679
C-O,methyl radical ([CH3]) + [O]c1ccc(Cc2ccccc2)nn1,3.268

### CC(=O)OC(C)OC(F)(F)F

bond,radicals formed,bond dissociation enthalpy (eV)
C-F,CC(=O)OC(C)O[C](F)F + fluorine atom ([F]),5.534
C-H,[CH2]C(OC(C)=O)OC(F)(F)F + hydrogen atom ([H]),4.536
C-O,CC(=O)OC(C)[O] + F[C](F)F,4.414
C-H,C[C](OC(C)=O)OC(F)(F)F + hydrogen atom ([H]),4.396
C-O,C[CH]OC(C)=O + [O]C(F)(F)F,4.350
C-H,[CH2]C(=O)OC(C)OC(F)(F)F + hydrogen atom ([H]),4.280
C-O,acetyl radical (C[C]=O) + CC([O])OC(F)(F)F,4.223
C-C,CC(=O)O[CH]OC(F)(F)F + methyl radical ([CH3]),4.122
C-C,methyl radical ([CH3]) + CC(O[C]=O)OC(F)(F)F,4.115
C-O,CC([O])=O + C[CH]OC(F)(F)F,3.941

### CSC=COP(=O)(O)O

bond,radicals formed,bond dissociation enthalpy (eV)
O-P,CSC=CO[P](=O)O + hydroxyl radical ([OH]),5.329
C-H,CSC=[C]OP(=O)(O)O + hydrogen atom ([H]),4.869
C-O,[CH]=CSC + [O]P(=O)(O)O,4.512
C-H,CS[C]=COP(=O)(O)O + hydrogen atom ([H]),4.478
O-H,CSC=COP([O])(=O)O + hydrogen atom ([H]),4.164
C-H,[CH2]SC=COP(=O)(O)O + hydrogen atom ([H]),4.076
C-S,C[S] + [CH]=COP(=O)(O)O,3.790
O-P,CSC=C[O] + O=[P](O)O,3.416
C-S,methyl radical ([CH3]) + O=P(O)(O)OC=C[S],2.822

### FC(F)(F)C1CC(Br)CO1

bond,radicals formed,bond dissociation enthalpy (eV)
C-F,fluorine atom ([F]) + F[C](F)C1CC(Br)CO1,5.541
C-H,FC(F)(F)C1C[C](Br)CO1 + hydrogen atom ([H]),4.259
C-H,FC(F)(F)C1[CH]C(Br)CO1 + hydrogen atom ([H]),4.212
C-H,FC(F)(F)[C]1CC(Br)CO1 + hydrogen atom ([H]),4.153
C-C,F[C](F)F + BrC1C[CH]OC1,4.113
C-H,FC(F)(F)C1CC(Br)[CH]O1 + hydrogen atom ([H]),3.920
C-Br,FC(F)(F)C1C[CH]CO1 + bromine atom ([Br]),2.985

### CS(=O)(=O)COC(=O)C(O)[N+](=O)[O-]

bond,radicals formed,bond dissociation enthalpy (eV)
O-H,CS(=O)(=O)COC(=O)C([O])[N+](=O)[O-] + hydrogen atom ([H]),4.903
C-H,[CH2]S(=O)(=O)COC(=O)C(O)[N+](=O)[O-] + hydrogen atom ([H]),4.554
C-H,CS(=O)(=O)[CH]OC(=O)C(O)[N+](=O)[O-] + hydrogen atom ([H]),4.401
C-O,CS(=O)(=O)C[O] + O=[C]C(O)[N+](=O)[O-],4.393
C-O,CS(=O)(=O)COC(=O)[CH][N+](=O)[O-] + hydroxyl radical ([OH]),4.189
C-O,[CH2]S(C)(=O)=O + [O]C(=O)C(O)[N+](=O)[O-],3.988
C-H,CS(=O)(=O)COC(=O)[C](O)[N+](=O)[O-] + hydrogen atom ([H]),3.902
C-C,CS(=O)(=O)CO[C]=O + O=[N+]([O-])[CH]O,3.345
C-S,methyl radical ([CH3]) + O=C(OC[S](=O)=O)C(O)[N+](=O)[O-],3.224
C-S,C[S](=O)=O + [CH2]OC(=O)C(O)[N+](=O)[O-],2.927
C-N,CS(=O)(=O)COC(=O)[CH]O + O=[N+][O-],1.864

### C[Si](C)(C)CN=C[N+](=O)[O-]

bond,radicals formed,bond dissociation enthalpy (eV)
C-H,[CH2][Si](C)(C)CN=C[N+](=O)[O-] + hydrogen atom ([H]),4.405
C-H,C[Si](C)(C)CN=[C][N+](=O)[O-] + hydrogen atom ([H]),4.394
C-Si,methyl radical ([CH3]) + C[Si](C)CN=C[N+](=O)[O-],4.084
C-H,C[Si](C)(C)[CH]N=C[N+](=O)[O-] + hydrogen atom ([H]),3.785
C-N,[CH2][Si](C)(C)C + [N]=C[N+](=O)[O-],3.490
C-Si,C[Si](C)C + [CH2]N=C[N+](=O)[O-],3.397
C-N,[CH]=NC[Si](C)(C)C + O=[N+][O-],2.500

### CC(C)(C)NC(N)=S

bond,radicals formed,bond dissociation enthalpy (eV)
C-H,[CH2]C(C)(C)NC(N)=S + hydrogen atom ([H]),4.350
N-H,CC(C)(C)[N]C(N)=S + hydrogen atom ([H]),4.216
N-H,CC(C)(C)NC([NH])=S + hydrogen atom ([H]),4.103
C-N,CC(C)(C)N[C]=S + amino radical ([NH2]),3.861
C-N,CC(C)(C)[NH] + N[C]=S,3.857
C-C,methyl radical ([CH3]) + C[C](C)NC(N)=S,3.536
C-N,tert-butyl radical (C[C](C)C) + [NH]C(N)=S,3.333